## Calculated proton affinities (gas phase, 298.15 K, ±0.5 kcal/mol)

### NCC1CCN(Cc2ccccc2)C1

ion formed	atom	proton affinity (kcal/mol)
NCC1CC[NH+](Cc2ccccc2)C1	N	244.2

### NCC1CCN(O)C1

ion formed	atom	proton affinity (kcal/mol)
NCC1CC[NH+](O)C1	N	234.5
[NH3+]CC1CCN(O)C1	N	227.9

### NCC1CCN(S)C1

ion formed	atom	proton affinity (kcal/mol)
NCC1CC[NH+](S)C1	N	229.3
[NH3+]CC1CCN(S)C1	N	228.4
NCC1CCN([SH2+])C1	S	190.1